**Conformers of Cc1ccc([C@@H](C#N)CCCO)cc1, computed (gas phase, atoms numbered as in the SMILES, hydrogens last, ±0.4 kJ/mol)**

conformer  shape                                                                                               energy above the lowest (kJ/mol)
1          C4-C5-C6-C7 143°; C5-C6-C9-C10 -174°; C6-C9-C10-C11 -62°; C9-C10-C11-O12 66°; C10-C11-O12-H27 59°   0.00
2          C4-C5-C6-C7 -28°; C5-C6-C9-C10 177°; C6-C9-C10-C11 -177°; C9-C10-C11-O12 62°; C10-C11-O12-H27 180°  0.85
3          C4-C5-C6-C7 139°; C5-C6-C9-C10 62°; C6-C9-C10-C11 77°; C9-C10-C11-O12 -66°; C10-C11-O12-H27 -180°   1.40
4          C4-C5-C6-C7 -22°; C5-C6-C9-C10 -63°; C6-C9-C10-C11 177°; C9-C10-C11-O12 60°; C10-C11-O12-H27 176°   2.77
5          C4-C5-C6-C7 117°; C5-C6-C9-C10 57°; C6-C9-C10-C11 67°; C9-C10-C11-O12 -69°; C10-C11-O12-H27 -60°    4.04